Bond dissociation enthalpy by substituent (computed, gas phase, 298.15 K, from a machine-learned potential, ±0.03 eV):

substituent: molecule | product | bond dissociation enthalpy (eV)
- hydroxymethyl: O=C(NC(CO)c1ccccc1)c1ccccc1 | O=C(NC(CO)c1ccccc1)c1[c]cccc1 + [H] | 4.798
- vinyl: C=CC(NC(=O)c1ccccc1)c1ccccc1 | C=CC(NC(=O)c1[c]cccc1)c1ccccc1 + [H] | 4.803
- methoxy: COC(NC(=O)c1ccccc1)c1ccccc1 | COC(NC(=O)c1[c]cccc1)c1ccccc1 + [H] | 4.804
- ethynyl: C#CC(NC(=O)c1ccccc1)c1ccccc1 | C#CC(NC(=O)c1[c]cccc1)c1ccccc1 + [H] | 4.807
- methyl: CC(NC(=O)c1ccccc1)c1ccccc1 | CC(NC(=O)c1[c]cccc1)c1ccccc1 + [H] | 4.817